Computed geometry (isolated molecules, Å, at the energy minimum)

23
C11H9ClOS
C 0.246 0.020 -0.208
C 3.384 2.098 0.999
C 2.121 1.132 -1.019
C -3.367 -2.216 -0.027
H 2.812 1.510 -1.759
H -1.673 0.128 1.708
O 2.924 3.221 1.735
C 2.285 1.347 0.322
C -3.072 -1.317 0.988
C -1.892 -0.587 0.927
H 2.376 3.750 1.150
C 0.961 0.374 -1.324
H 0.649 0.124 -2.326
S 1.010 0.618 1.219
H 3.897 1.471 1.726
Cl -4.836 -3.128 0.040
H -3.760 -1.186 1.809
H 4.111 2.392 0.237
H -2.738 -3.108 -1.871
C -1.317 -1.668 -1.140
C -0.999 -0.749 -0.136
H -0.628 -1.828 -1.957
C -2.497 -2.397 -1.095

Structure: OCc1ccc(-c2ccc(Cl)cc2)s1

18
C7H8O2S
H -2.455 1.463 -3.281
C 0.890 -0.021 1.278
H -1.638 -1.556 -0.303
O -1.792 -0.493 -2.773
C -0.115 -0.945 1.202
S 0.985 0.904 -0.174
C -0.823 -0.903 -0.031
H -0.080 0.741 -2.931
H 3.287 -0.802 1.639
H 1.749 1.241 2.779
O 3.193 0.057 2.056
H 1.549 -0.452 3.231
C -0.338 0.056 -0.874
C -2.214 0.831 -2.436
C -0.828 0.400 -2.224
C 1.830 0.218 2.414
H -0.335 -1.633 2.005
H -2.867 0.893 -1.575

Structure: OCc1ccc([C@@H]2CO2)s1